**Enthalpies of isomers of C13H24N4O4S2, calculated (isolated molecules, 298.15 K, machine-learned potential, ±1 kcal/mol)**

isomer,enthalpy above the lowest of these (kcal/mol)
CCON[C@@]1(/C(O)=N/O)C[C@@]2(C)[C@@H](S[C@H]1S)[C@]2(NC)NC(C)=O,0.0
CN[C@@H]1CC[C@@]2(NS(=O)(=O)[C@@H]3C[C@H]([N+](=O)[O-])CCCS3)C[C@H]2N1,10.7